**Heats of reaction (computed, isolated molecules, 298.15 K, ±1 kcal/mol)**

reaction: heat of reaction (kcal/mol)
- Clc1nccc2c(Sc3nccnn3)cccc12 + Cl → c1cc(Sc2nccnn2)c2ccncc2c1 + ClCl: 30.8
- O=[N+]([O-])c1ccc2cnccc2c1Sc1nccnn1 + O → c1cc(Sc2nccnn2)c2ccncc2c1 + O[N+](=O)[O-]: 23.9
- O=[N+]([O-])c1cc2c(Sc3nccnn3)cccc2cn1 + O → c1cc(Sc2nccnn2)c2ccncc2c1 + O[N+](=O)[O-]: 29.0
- O=S(c1nccnn1)c1cccc2cnccc12 + O → c1cc(Sc2nccnn2)c2ccncc2c1 + OO: 42.2
- Clc1cnnc(Sc2cccc3cnccc23)n1 + Cl → c1cc(Sc2nccnn2)c2ccncc2c1 + ClCl: 30.3